Conformers (computed, gas phase, atoms numbered as in the SMILES, hydrogens last, machine-learned potential, ±0.1 kcal/mol)

**C#CN1CO[C@@H]2[C@@H](C[C@H]2S(=O)(=O)COCS(N)(=O)=O)C1**

| conformer | shape | relative energy (kcal/mol) |
| --- | --- | --- |
| 1 | C8-C9-S10-O11 64°; C9-S10-C13-O14 56°; S10-C13-O14-C15 -174°; C13-O14-C15-S16 80°; O14-C15-S16-N17 53°; hydrogen bond N17-H···O5 1.97 Å | 0.00 |
| 2 | C8-C9-S10-O11 46°; C9-S10-C13-O14 -72°; S10-C13-O14-C15 177°; C13-O14-C15-S16 -103°; O14-C15-S16-N17 57°; hydrogen bond N17-H···O5 1.92 Å | 1.64 |
| 3 | C8-C9-S10-O11 -72°; C9-S10-C13-O14 60°; S10-C13-O14-C15 85°; C13-O14-C15-S16 86°; O14-C15-S16-N17 -177° | 1.99 |
| 4 | C8-C9-S10-O11 40°; C9-S10-C13-O14 -62°; S10-C13-O14-C15 -85°; C13-O14-C15-S16 -89°; O14-C15-S16-N17 -58° | 2.41 |
| 5 | C8-C9-S10-O11 39°; C9-S10-C13-O14 163°; S10-C13-O14-C15 -131°; C13-O14-C15-S16 73°; O14-C15-S16-N17 49°; hydrogen bond N17-H···O11 1.94 Å | 3.23 |

**C#CN1CO[C@@H]2[C@H](C[C@@H]2S(=O)(=O)COCS(N)(=O)=O)C1**

| conformer | shape | relative energy (kcal/mol) |
| --- | --- | --- |
| 1 | C8-C9-S10-O11 -44°; C9-S10-C13-O14 -131°; S10-C13-O14-C15 119°; C13-O14-C15-S16 -76°; O14-C15-S16-N17 -52°; hydrogen bond N17-H···O12 1.94 Å | 0.00 |
| 2 | C8-C9-S10-O11 86°; C9-S10-C13-O14 -60°; S10-C13-O14-C15 -86°; C13-O14-C15-S16 -86°; O14-C15-S16-N17 -62° | 1.55 |
| 3 | C8-C9-S10-O11 80°; C9-S10-C13-O14 -62°; S10-C13-O14-C15 -85°; C13-O14-C15-S16 -86°; O14-C15-S16-N17 177° | 2.02 |
| 4 | C8-C9-S10-O11 86°; C9-S10-C13-O14 -60°; S10-C13-O14-C15 -86°; C13-O14-C15-S16 -85°; O14-C15-S16-N17 178° | 2.48 |
| 5 | C8-C9-S10-O11 -52°; C9-S10-C13-O14 171°; S10-C13-O14-C15 -88°; C13-O14-C15-S16 -89°; O14-C15-S16-N17 -63° | 3.70 |

**C#CN1CO[C@@H]2[C@H](C[C@H]2S(=O)(=O)COCS(N)(=O)=O)C1**

| conformer | shape | relative energy (kcal/mol) |
| --- | --- | --- |
| 1 | C8-C9-S10-O11 178°; C9-S10-C13-O14 -60°; S10-C13-O14-C15 -134°; C13-O14-C15-S16 70°; O14-C15-S16-N17 47°; hydrogen bond N17-H···O11 1.98 Å | 0.00 |
| 2 | C8-C9-S10-O11 -7°; C9-S10-C13-O14 -59°; S10-C13-O14-C15 -90°; C13-O14-C15-S16 146°; O14-C15-S16-N17 -65°; hydrogen bond N17-H···O5 2.13 Å | 0.91 |
| 3 | C8-C9-S10-O11 39°; C9-S10-C13-O14 60°; S10-C13-O14-C15 86°; C13-O14-C15-S16 87°; O14-C15-S16-N17 63° | 1.19 |
| 4 | C8-C9-S10-O11 -77°; C9-S10-C13-O14 54°; S10-C13-O14-C15 180°; C13-O14-C15-S16 79°; O14-C15-S16-N17 53°; hydrogen bond N17-H···O5 1.98 Å | 1.36 |
| 5 | C8-C9-S10-O11 178°; C9-S10-C13-O14 62°; S10-C13-O14-C15 84°; C13-O14-C15-S16 -168°; O14-C15-S16-N17 -179° | 1.40 |

**C#CN1CS[C@@H]2NC[C@@]2(OCC)C[C@@H]1/C=N\O**

| conformer | shape | relative energy (kcal/mol) |
| --- | --- | --- |
| 1 | C8-C9-O10-C11 -35°; C9-O10-C11-C12 -156°; C13-C14-C15-N16 159°; C15-N16-O17-H34 -178° | 0.00 |
| 2 | C8-C9-O10-C11 -38°; C9-O10-C11-C12 -171°; C13-C14-C15-N16 79°; C15-N16-O17-H34 178° | 0.11 |
| 3 | C8-C9-O10-C11 77°; C9-O10-C11-C12 -165°; C13-C14-C15-N16 78°; C15-N16-O17-H34 177° | 1.13 |
| 4 | C8-C9-O10-C11 66°; C9-O10-C11-C12 177°; C13-C14-C15-N16 70°; C15-N16-O17-H34 176° | 1.15 |
| 5 | C8-C9-O10-C11 79°; C9-O10-C11-C12 -164°; C13-C14-C15-N16 79°; C15-N16-O17-H34 178° | 1.80 |